A relaxed molecule: calculated positions (bohr); atoms in no particular order

atom x y z
O1 -4.394 0.997 -0.628
F2 2.850 -4.852 2.341
O3 -2.142 4.418 0.365
C4 -0.123 0.965 -1.881
C5 0.168 -1.684 -0.817
F6 -1.139 -4.986 3.030
H7 -1.539 -2.790 -1.110
O8 4.234 1.206 -2.836
C9 0.895 -3.491 3.161
H10 1.795 -2.586 -1.684
C11 2.467 2.284 -1.911
H12 -5.674 1.981 0.226
F13 1.281 -2.891 5.548
H14 1.015 5.080 -0.241
H15 -0.669 0.758 -3.863
O16 0.590 -1.346 1.842
O17 2.644 4.596 -0.961
C18 -2.264 2.340 -0.581

Bonds of each atom but hydrogen, with their lengths:
O1: H12 1.826, C18 2.518
F2: C9 2.519
O3: C18 2.286
C4: C5 2.869, C11 2.907, H15 2.066, C18 2.857
C5: C4 2.869, H7 2.055, H10 2.052, O16 2.713
F6: C9 2.528
O8: C11 2.267
C9: F2 2.519, F6 2.528, F13 2.491, O16 2.536
C11: C4 2.907, O8 2.267, O17 2.506
F13: C9 2.491
O16: C5 2.713, C9 2.536
O17: C11 2.506, H14 1.846
C18: O1 2.518, O3 2.286, C4 2.857

Double bonds: O3=C18, O8=C11

SMILES: O=C(O)C(COC(F)(F)F)C(=O)O

Atoms in the order of the SMILES: O8, C11, O17, C4, C5, O16, C9, F2, F6, F13, C18, O3, O1